# Calculated isomers (gas phase, 298.15 K)

## C6H10O2S (±0.8 kJ/mol)

isomer                    enthalpy above the lowest of these (kJ/mol)
CC[C@@H]1C[C@@H](S)OC1=O  0
CC[C@@H]1C[C@H](S)OC1=O   3

## C10H16N2O3 (±1 kJ/mol)

isomer                                    enthalpy above the lowest of these (kJ/mol)
CC(=O)N[C@@H]1C(=O)NC(=O)[C@H]1C(C)(C)C   0
CC(=O)N[C@@H]1C(=O)NC(=O)[C@@H]1C(C)(C)C  13

## C13H19NO6 (±1.3 kJ/mol)

isomer                                                         enthalpy above the lowest of these (kJ/mol)
COC(=O)[C@@H]1C[C@H](C(N)=O)[C@@H](C(C)=O)[C@@](C)(C(=O)O)C1   0
COC(=O)[C@@H]1C[C@@H](C(N)=O)[C@@H](C(C)=O)[C@@](C)(C(=O)O)C1  6
COC(=O)[C@@H]1C[C@@H](C(N)=O)[C@H](C(C)=O)[C@](C)(C(=O)O)C1    10
COC(=O)[C@@H]1C[C@@H](C(N)=O)[C@H](C(C)=O)[C@@](C)(C(=O)O)C1   12

## C9H12S3 (±2 kJ/mol)

isomer            enthalpy above the lowest of these (kJ/mol)
Cc1ccc(CSSCS)cc1  0
C=CCCSSCc1cccs1   89

## C9H14O4 (±1 kJ/mol)

isomer                         enthalpy above the lowest of these (kJ/mol)
CC(=O)CC(=O)/C=C\[C@@H](O)CCO  0
CC(=O)CC(=O)/C=C/[C@@H](O)CCO  1

## C10H12BNO (±2 kJ/mol)

isomer              enthalpy above the lowest of these (kJ/mol)
N#Cc1ccc(BCCCO)cc1  0
COc1ccc(BCCC#N)cc1  13
COc1ccc(CBCC#N)cc1  15

## C12H17NO (±1 kJ/mol)

isomer                              enthalpy above the lowest of these (kJ/mol)
C=C[C@H](CC#N)C[C@@H](C=C)CC(C)=O   0
C=C[C@@H](CC#N)C[C@@H](C=C)CC(C)=O  1

## C9H13N5O (±3 kJ/mol)

isomer                                 enthalpy above the lowest of these (kJ/mol)
NC(=O)c1cncnc1N[C@@H]1CCNC1            0
OCCn1ccc(NCc2nc[nH]n2)c1               148
CN[C@@](O)([C@H]1CC[C@@H]1C#N)n1ccnn1  240